Bonds broken and formed (computed, isolated molecules, 298.15 K, bond dissociation enthalpies in kJ/mol, ±2 kJ/mol)

CN(C)Cc1cccc([N+](=O)[O-])c1 + N (ammonia) -> NCc1cccc([N+](=O)[O-])c1 + CNC (dimethylamine); broken C-N in CN(C)Cc1cccc([N+](=O)[O-])c1 286.7, N-H in N (ammonia) 448.6; formed C-N in NCc1cccc([N+](=O)[O-])c1 308.1, N-H in CNC (dimethylamine) 392.6; ΔH 735.3 - 700.7 = 34.6 kJ/mol